# Bond lengths and angles of CN(c1nnc(CO)[nH]1)c1nnnn1[C@@H](O)C(N)=O, calculated (gas phase, atoms numbered as in the SMILES, hydrogens last)

{"bond": "C1-N2", "length_angstrom": 1.462}
{"bond": "N2-C3", "length_angstrom": 1.381}
{"bond": "C3:N4", "length_angstrom": 1.309}
{"bond": "N4:N5", "length_angstrom": 1.390}
{"bond": "N5:C6", "length_angstrom": 1.299}
{"bond": "C6-C7", "length_angstrom": 1.488}
{"bond": "C7-O8", "length_angstrom": 1.419}
{"bond": "C6:N9", "length_angstrom": 1.373}
{"bond": "N2-C10", "length_angstrom": 1.394}
{"bond": "C10:N11", "length_angstrom": 1.311}
{"bond": "N11:N12", "length_angstrom": 1.361}
{"bond": "N12:N13", "length_angstrom": 1.288}
{"bond": "N13:N14", "length_angstrom": 1.347}
{"bond": "N14-C15", "length_angstrom": 1.465}
{"bond": "C15-O16", "length_angstrom": 1.373}
{"bond": "C15-C17", "length_angstrom": 1.543}
{"bond": "C17-N18", "length_angstrom": 1.335}
{"bond": "C17=O19", "length_angstrom": 1.218}
{"bond": "N9:C3", "length_angstrom": 1.358}
{"bond": "N14:C10", "length_angstrom": 1.342}

{"angle": "C1-N2-C3", "value_degrees": 117.3}
{"angle": "C1-N2-C10", "value_degrees": 115.4}
{"angle": "C3-N2-C10", "value_degrees": 116.5}
{"angle": "N2-C3-N4", "value_degrees": 126.2}
{"angle": "N2-C3-N9", "value_degrees": 123.2}
{"angle": "N4-C3-N9", "value_degrees": 110.6}
{"angle": "C3-N4-N5", "value_degrees": 107.0}
{"angle": "N4-N5-C6", "value_degrees": 107.4}
{"angle": "N5-C6-C7", "value_degrees": 126.9}
{"angle": "N5-C6-N9", "value_degrees": 110.3}
{"angle": "C7-C6-N9", "value_degrees": 122.8}
{"angle": "C6-C7-O8", "value_degrees": 111.4}
{"angle": "C6-N9-C3", "value_degrees": 104.7}
{"angle": "N2-C10-N11", "value_degrees": 125.4}